Conformers (computed, gas phase, atoms numbered as in the SMILES, hydrogens last, ±0.004 eV):

CC(=O)CCC(=O)/C=C(\O)C(C)C

| conformer | shape | relative energy (eV) |
| --- | --- | --- |
| 1 | C1-C2-C4-C5 -154°; C2-C4-C5-C6 67°; C4-C5-C6-O7 4°; C5-C6-C8-C9 180°; C8-C9-O10-H22 0°; hydrogen bond O10-H···O7 1.66 Å | 0.000 |
| 2 | C1-C2-C4-C5 153°; C2-C4-C5-C6 -65°; C4-C5-C6-O7 -5°; C5-C6-C8-C9 -179°; C8-C9-O10-H22 0°; hydrogen bond O10-H···O7 1.66 Å | 0.000 |
| 3 | C1-C2-C4-C5 -153°; C2-C4-C5-C6 66°; C4-C5-C6-O7 4°; C5-C6-C8-C9 179°; C8-C9-O10-H22 0°; hydrogen bond O10-H···O7 1.65 Å | 0.012 |
| 4 | C1-C2-C4-C5 179°; C2-C4-C5-C6 180°; C4-C5-C6-O7 -2°; C5-C6-C8-C9 -180°; C8-C9-O10-H22 0°; hydrogen bond O10-H···O7 1.65 Å | 0.046 |
| 5 | C1-C2-C4-C5 179°; C2-C4-C5-C6 179°; C4-C5-C6-O7 -3°; C5-C6-C8-C9 178°; C8-C9-O10-H22 0°; hydrogen bond O10-H···O7 1.65 Å | 0.059 |

NC(=O)c1ccc(OC(F)(F)F)s1

| conformer | shape | relative energy (eV) |
| --- | --- | --- |
| 1 | H14-N1-C2-O3 162°; N1-C2-C4-C5 -6°; C6-C7-O8-C9 0°; C7-O8-C9-F10 60° | 0.000 |
| 2 | H14-N1-C2-O3 -177°; N1-C2-C4-C5 179°; C6-C7-O8-C9 0°; C7-O8-C9-F10 61° | 0.031 |
| 3 | H14-N1-C2-O3 162°; N1-C2-C4-C5 -7°; C6-C7-O8-C9 179°; C7-O8-C9-F10 -60° | 0.043 |
| 4 | H14-N1-C2-O3 178°; N1-C2-C4-C5 179°; C6-C7-O8-C9 180°; C7-O8-C9-F10 180° | 0.071 |

C#CC[C@@](C)(F)[C@@](C)(c1conn1)[C@@H](C)C(=O)O

| conformer | shape | relative energy (eV) |
| --- | --- | --- |
| 1 | C2-C3-C4-C5 -53°; C3-C4-C7-C8 66°; C4-C7-C9-C10 56°; C4-C7-C14-C15 -173°; C7-C14-C16-O17 -76° | 0.000 |
| 2 | C2-C3-C4-C5 -51°; C3-C4-C7-C8 69°; C4-C7-C9-C10 45°; C4-C7-C14-C15 -170°; C7-C14-C16-O17 110° | 0.039 |
| 3 | C2-C3-C4-C5 52°; C3-C4-C7-C8 -65°; C4-C7-C9-C10 -112°; C4-C7-C14-C15 57°; C7-C14-C16-O17 80° | 0.094 |
| 4 | C2-C3-C4-C5 -62°; C3-C4-C7-C8 -68°; C4-C7-C9-C10 93°; C4-C7-C14-C15 67°; C7-C14-C16-O17 111° | 0.112 |
| 5 | C2-C3-C4-C5 -50°; C3-C4-C7-C8 71°; C4-C7-C9-C10 64°; C4-C7-C14-C15 93°; C7-C14-C16-O17 117° | 0.121 |